Tautomeric equilibria, calculated (gas phase, 298.15 K, machine-learned potential, ±0.7 kcal/mol):

| tautomer A | tautomer B | ΔH (A to B) (kcal/mol) | ΔG (A to B) (kcal/mol) | B at equilibrium (%) |
| --- | --- | --- | --- | --- |
| C#CC(NC(=O)c1ccccc1)C(C)C | C#CC(N=C(O)c1ccccc1)C(C)C | 12.4 | 12.8 | <1 |
| C#CC(NC(=O)c1ccccc1)C(F)(F)F | C#CC(N=C(O)c1ccccc1)C(F)(F)F | 12.4 | 12.7 | <1 |
| C#CC(NC(=O)c1ccccc1)C(N)=O | C#CC(N=C(O)c1ccccc1)=C(N)O | 18.4 | 19.0 | <1 |
| C#CC(NC(=O)c1ccccc1)C(N)=O | C#CC(N=C(O)c1ccccc1)C(N)=O | 9.1 | 10.0 | <1 |
| C#CC(NC(=O)c1ccccc1)C(N)=O | C#CC(NC(=O)c1ccccc1)=C(N)O | 10.6 | 11.3 | <1 |
| C#CC(NC(=O)c1ccccc1)C(N)=O | C#CC(N=C(O)c1ccccc1)C(=N)O | 22.8 | 24.0 | <1 |